## Computed enthalpies of isomers (isolated molecules, 298.15 K, ±0.3 kcal/mol)

### C9H9FS

isomer: relative enthalpy (kcal/mol)
- F[C@H]1C[C@H]1/C=C/c1cccs1: 0.1
- F[C@H]1C[C@@H]1/C=C/c1cccs1: 0.0
- F[C@H]1C[C@H]1/C=C\c1cccs1: 1.3
- F[C@H]1C[C@@H]1/C=C\c1cccs1: 1.1

### C6H9NO2

- CC(=O)NC(=O)C1CC1: 0.0
- O=[N+]([O-])[C@@H]1[C@H]2CCC[C@H]21: 77.0
- NC(=O)[C@H]1CC[C@@H]1C=O: 9.3
- C=C[C@H]1CC[C@@H]1[N+](=O)[O-]: 90.7